Computed geometry (gas phase, Å, at the energy minimum)

CN(C)[C@@H]1O[C@H]1[Si](C)(C)C, C7H17NOSi:

27
CN(C)[C@@H]1O[C@H]1[Si](C)(C)C C7H17NOSi
C -3.4037 -0.6223 -0.7110
N -2.0451 -0.5303 -1.2299
C -1.9715 0.3922 -2.3504
C -1.1294 -0.2936 -0.1811
O -1.0082 1.0277 0.3795
C 0.1350 0.4309 -0.3240
Si 1.6209 0.0900 0.7703
C 1.0431 -0.8633 2.2647
C 2.8768 -0.8884 -0.2056
C 2.3246 1.7373 1.2869
H -3.4307 -1.3393 0.1081
H -3.7753 0.3415 -0.3427
H -4.0664 -0.9754 -1.4986
H -2.1179 1.4358 -2.0491
H -1.0135 0.2961 -2.8546
H -2.7503 0.1254 -3.0617
H -1.2001 -1.0598 0.5838
H 0.3037 0.9016 -1.2893
H 1.8436 -0.9458 3.0012
H 0.7270 -1.8740 2.0037
H 0.2029 -0.3532 2.7379
H 2.4652 -1.8441 -0.5328
H 3.7606 -1.0959 0.3997
H 3.2040 -0.3427 -1.0917
H 2.6680 2.3090 0.4237
H 1.5653 2.3287 1.7998
H 3.1712 1.6120 1.9633

Rotational constants (GHz): 2.055, 0.581, 0.565

CN(C)[C@@H]1O[C@@H]1c1ccccc1, C10H13NO:

25
CN(C)[C@@H]1O[C@@H]1c1ccccc1 C10H13NO
C 0.8328 1.5081 1.4219
N -0.1624 0.4826 1.6863
C -0.4071 0.3237 3.1105
C -1.3703 0.7796 1.0053
O -2.1965 -0.3264 0.6846
C -1.5527 0.3672 -0.3930
C -0.5068 -0.3483 -1.1642
C 0.0976 -1.5098 -0.6876
C 1.0887 -2.1333 -1.4361
C 1.4888 -1.6016 -2.6585
C 0.8839 -0.4462 -3.1394
C -0.1155 0.1725 -2.3967
H 1.0195 1.5645 0.3508
H 0.5240 2.5005 1.7824
H 1.7614 1.2393 1.9218
H 0.5114 0.0069 3.6004
H -0.7484 1.2574 3.5821
H -1.1650 -0.4415 3.2622
H -1.9303 1.6472 1.3672
H -2.2325 0.9629 -0.9940
H -0.2166 -1.9108 0.2634
H 1.5502 -3.0372 -1.0642
H 2.2609 -2.0897 -3.2361
H 1.1818 -0.0326 -4.0925
H -0.5968 1.0650 -2.7766

Rotational constants (GHz): 1.822, 0.608, 0.574

COC(=O)[C@@H]1O[C@@H]1C, C5H8O3:

16
COC(=O)[C@@H]1O[C@@H]1C C5H8O3
C -1.1532 -1.8865 1.8300
O -0.1824 -1.6191 0.8111
C 0.1934 -0.3327 0.7307
O -0.2197 0.5388 1.4470
C 1.1724 -0.1705 -0.3871
O 1.9328 1.0260 -0.3967
C 0.9622 0.8551 -1.4251
C -0.1978 1.7999 -1.4386
H -2.0560 -1.3090 1.6505
H -1.3566 -2.9488 1.7667
H -0.7530 -1.6273 2.8063
H 1.7112 -1.0730 -0.6455
H 1.4005 0.6280 -2.3919
H -0.9997 1.3948 -2.0558
H 0.1127 2.7505 -1.8693
H -0.5670 1.9737 -0.4324

Rotational constants (GHz): 4.434, 1.291, 1.214

COC(=O)[C@@H]1O[C@@H]1C1CC1, C7H10O3:

20
COC(=O)[C@@H]1O[C@@H]1C1CC1 C7H10O3
C 1.4121 1.6381 -2.8136
O 1.6595 0.6097 -1.8476
C 0.5755 -0.1112 -1.5199
O -0.5174 0.0567 -1.9903
C 0.9419 -1.1162 -0.4763
O 0.0195 -2.1733 -0.2619
C 0.1600 -1.2026 0.7707
C -1.0052 -0.3420 1.0719
C -0.9178 0.5469 2.2832
C -1.8091 -0.6599 2.3020
H 2.3542 2.1602 -2.9312
H 1.0948 1.1984 -3.7553
H 0.6381 2.3119 -2.4566
H 1.9883 -1.3930 -0.4622
H 0.6994 -1.5653 1.6425
H -1.5388 0.0278 0.2100
H -0.0101 0.5071 2.8677
H -1.3746 1.5217 2.2197
H -1.4945 -1.5057 2.8957
H -2.8757 -0.5092 2.2516

Rotational constants (GHz): 2.571, 0.786, 0.702